Calculated positions (Å) and forces (eV/Å, ±0.009), distorted molecules. Atoms in the order of the SMILES, hydrogens last

# OB(O)[C@@H]1CC[C@H](c2ccc(Cl)cc2)CC1

Energy above the relaxed shape: 6.306 eV

atom  x (Å)   y (Å)   z (Å)   Fx (eV/Å)  Fy (eV/Å)  Fz (eV/Å)
O1    3.073   1.062   1.911   -0.463     1.544      0.038
B2    2.349   -0.110  2.160   -3.377     6.739      1.632
O3    2.966   -1.205  2.216   3.245      -4.673     -0.706
C4    0.804   0.138   2.715   -1.414     -1.317     -10.912
C5    -0.139  -1.119  2.202   3.898      -1.107     0.178
C6    -0.227  -1.279  0.561   0.821      3.667      5.787
C7    -0.846  0.039   0.223   2.123      -0.242     -6.944
C8    -1.049  -0.002  -1.429  7.580      -1.439     4.261
C9    -2.259  0.089   -1.899  -3.342     0.321      -2.088
C10   -2.384  0.035   -3.253  -2.067     -0.165     -5.120
C11   -1.275  -0.038  -4.200  -6.607     0.200      1.141
Cl12  -1.557  -0.109  -5.877  -0.105     0.152      -0.456
C13   -0.129  -0.206  -3.660  10.169     -0.787     2.234
C14   0.197   -0.290  -2.260  -9.584     1.948      -1.580
C15   0.016   1.284   0.497   -4.904     1.089      3.396
C16   -0.023  1.350   2.084   12.358     2.061      -4.206
H17   2.642   1.960   2.109   0.693      -2.572     -0.526
H18   3.907   -1.172  1.926   -1.132     0.047      0.429
H19   0.750   0.175   3.649   -0.296     0.179      8.037
H20   -1.060  -1.169  2.710   -1.442     0.337      0.323
H21   0.475   -1.940  2.664   -0.827     0.015      -0.781
H22   -0.719  -2.150  0.361   -1.243     -2.012     -1.059
H23   0.788   -1.217  0.361   1.928      -0.722     -1.231
H24   -1.801  -0.015  0.594   -2.322     0.966      1.193
H25   -3.167  0.209   -1.317  0.332      -0.039     0.208
H26   -3.410  -0.004  -3.799  1.672      0.286      1.332
H27   0.867   -0.218  -4.273  -2.121     -0.196     0.548
H28   1.107   -0.286  -1.874  3.812      -0.201     1.462
H29   -0.563  2.302   0.240   1.285      -2.402     -0.211
H30   1.019   1.324   0.192   1.138      -0.327     -0.870
H31   -0.868  1.258   2.458   -7.867     0.342      3.245
H32   0.614   2.371   2.139   -1.940     -1.694     1.243

# O=C(CCC(=O)C(F)F)C(F)F

Energy above the relaxed shape: 0.680 eV

atom  x (Å)   y (Å)   z (Å)   Fx (eV/Å)  Fy (eV/Å)  Fz (eV/Å)
O1    1.540   1.101   -0.030  0.415      1.132      0.616
C2    1.397   0.132   -0.706  -1.802     -1.481     0.279
C3    0.389   -0.992  -0.342  1.445      2.131      -0.441
C4    -0.429  -0.607  0.844   -1.376     -1.264     -0.550
C5    -1.438  0.511   0.499   2.435      -4.132     8.306
O6    -1.578  0.978   -0.510  -1.272     3.477      -7.797
C7    -2.214  0.995   1.722   -2.264     1.177      -0.880
F8    -3.041  0.004   2.167   0.496      -0.160     0.160
F9    -1.432  1.407   2.721   0.297      -0.190     0.170
C10   2.189   -0.039  -1.959  1.781      0.393      -1.755
F11   1.428   -0.275  -3.054  -0.487     0.081      0.335
F12   2.998   -1.136  -1.848  -0.127     0.243      0.362
H13   -0.159  -1.178  -1.224  -0.977     -0.201     -0.977
H14   1.000   -1.837  -0.213  0.654      -1.370     0.545
H15   -1.015  -1.524  1.140   0.446      1.049      0.102
H16   0.205   -0.300  1.651   0.089      0.185      0.580
H17   -2.896  1.816   1.382   0.724      -0.381     0.461
H18   2.820   0.853   -2.196  -0.474     -0.690     0.483